**Calculated bond dissociation enthalpies (gas phase, 298.15 K, ±2 kJ/mol)**

**NCN1CCOC1Cl**

| bond | radicals formed | bond dissociation enthalpy (kJ/mol) |
| --- | --- | --- |
| C-N | [CH2]N + ClC1[N]CCO1 | 324 |
| C-N | [NH2] + [CH2]N1CCOC1Cl | 349 |
| C-Cl | NCN1[CH]OCC1 + [Cl] | 354 |
| C-H | NCN1[CH]COC1Cl + [H] | 390 |
| C-H | N[CH]N1CCOC1Cl + [H] | 390 |
| C-H | NCN1CCO[C]1Cl + [H] | 400 |
| C-H | NCN1C[CH]OC1Cl + [H] | 405 |
| N-H | [NH]CN1CCOC1Cl + [H] | 425 |

**NCNC(=O)Oc1ccnnn1**

| bond | radicals formed | bond dissociation enthalpy (kJ/mol) |
| --- | --- | --- |
| C-O | NCN[C]=O + [O]c1ccnnn1 | 325 |
| C-N | [NH2] + [CH2]NC(=O)Oc1ccnnn1 | 352 |
| C-H | N[CH]NC(=O)Oc1ccnnn1 + [H] | 396 |
| C-N | [CH2]N + [NH]C(=O)Oc1ccnnn1 | 400 |
| C-O | NCNC([O])=O + [c]1ccnnn1 | 417 |
| N-H | [NH]CNC(=O)Oc1ccnnn1 + [H] | 430 |
| C-N | [NH]CN + O=[C]Oc1ccnnn1 | 431 |
| C-H | NCNC(=O)Oc1c[c]nnn1 + [H] | 455 |
| N-H | NC[N]C(=O)Oc1ccnnn1 + [H] | 463 |
| C-H | NCNC(=O)Oc1[c]cnnn1 + [H] | 470 |

**NCNC1(F)CCNC1**

| bond | radicals formed | bond dissociation enthalpy (kJ/mol) |
| --- | --- | --- |
| C-N | [CH2]N + [NH]C1(F)CCNC1 | 333 |
| C-N | [NH2] + [CH2]NC1(F)CCNC1 | 348 |
| C-H | NCNC1(F)[CH]NCC1 + [H] | 374 |
| C-N | [NH]CN + F[C]1CCNC1 | 381 |
| C-H | N[CH]NC1(F)CCNC1 + [H] | 383 |
| C-H | NCNC1(F)C[CH]NC1 + [H] | 384 |
| N-H | NCNC1(F)CC[N]C1 + [H] | 384 |
| N-H | NC[N]C1(F)CCNC1 + [H] | 405 |
| C-H | NCNC1(F)[CH]CNC1 + [H] | 412 |
| N-H | [NH]CNC1(F)CCNC1 + [H] | 424 |
| C-F | NCN[C]1CCNC1 + [F] | 478 |

**NCNCc1snnc1Cl**

| bond | radicals formed | bond dissociation enthalpy (kJ/mol) |
| --- | --- | --- |
| C-N | [NH]CN + [CH2]c1snnc1Cl | 291 |
| C-H | NCN[CH]c1snnc1Cl + [H] | 325 |
| C-N | [CH2]N + [NH]Cc1snnc1Cl | 332 |
| C-N | [NH2] + [CH2]NCc1snnc1Cl | 345 |
| C-H | N[CH]NCc1snnc1Cl + [H] | 383 |
| N-H | NC[N]Cc1snnc1Cl + [H] | 396 |
| C-Cl | NCNCc1[c]nns1 + [Cl] | 413 |
| N-H | [NH]CNCc1snnc1Cl + [H] | 418 |
| C-C | [CH2]NCN + Clc1[c]snn1 | 438 |

**NCNc1ccccn1**

| bond | radicals formed | bond dissociation enthalpy (kJ/mol) |
| --- | --- | --- |
| C-N | [CH2]N + [NH]c1ccccn1 | 311 |
| C-N | [NH2] + [CH2]Nc1ccccn1 | 338 |
| C-H | N[CH]Nc1ccccn1 + [H] | 384 |
| N-H | NC[N]c1ccccn1 + [H] | 391 |
| N-H | [NH]CNc1ccccn1 + [H] | 426 |
| C-N | [NH]CN + [c]1ccccn1 | 428 |
| C-H | NCNc1ccc[c]n1 + [H] | 449 |
| C-H | NCNc1c[c]ccn1 + [H] | 468 |
| C-H | NCNc1[c]cccn1 + [H] | 472 |
| C-H | NCNc1cc[c]cn1 + [H] | 480 |

**NCNc1ccnnn1**

| bond | radicals formed | bond dissociation enthalpy (kJ/mol) |
| --- | --- | --- |
| C-N | [CH2]N + [NH]c1ccnnn1 | 336 |
| C-N | [NH2] + [CH2]Nc1ccnnn1 | 340 |
| C-H | N[CH]Nc1ccnnn1 + [H] | 383 |
| N-H | NC[N]c1ccnnn1 + [H] | 416 |
| N-H | [NH]CNc1ccnnn1 + [H] | 426 |
| C-N | [NH]CN + [c]1ccnnn1 | 441 |
| C-H | NCNc1c[c]nnn1 + [H] | 454 |
| C-H | NCNc1[c]cnnn1 + [H] | 462 |

**NCNc1cncc(OC(=O)C2CCC(NN)CC2)c1**

| bond | radicals formed | bond dissociation enthalpy (kJ/mol) |
| --- | --- | --- |
| N-N | [NH]C1CCC(C(=O)Oc2cncc(NCN)c2)CC1 + [NH2] | 266 |
| C-N | NCNc1cncc(OC(=O)C2CC[CH]CC2)c1 + [NH]N | 282 |
| C-N | [CH2]N + [NH]c1cncc(OC(=O)C2CCC(NN)CC2)c1 | 285 |
| C-O | NCNc1cncc([O])c1 + NNC1CCC([C]=O)CC1 | 306 |
| C-N | [NH2] + [CH2]Nc1cncc(OC(=O)C2CCC(NN)CC2)c1 | 332 |
| N-H | NCNc1cncc(OC(=O)C2CCC([N]N)CC2)c1 + [H] | 333 |
| N-H | [NH]NC1CCC(C(=O)Oc2cncc(NCN)c2)CC1 + [H] | 337 |
| C-H | N[CH]Nc1cncc(OC(=O)C2CCC(NN)CC2)c1 + [H] | 372 |
| C-H | NCNc1cncc(OC(=O)[C]2CCC(NN)CC2)c1 + [H] | 377 |
| N-H | NC[N]c1cncc(OC(=O)C2CCC(NN)CC2)c1 + [H] | 378 |
| C-C | NCNc1cncc(O[C]=O)c1 + NNC1CC[CH]CC1 | 379 |
| C-H | NCNc1cncc(OC(=O)C2CC[C](NN)CC2)c1 + [H] | 384 |
| C-O | NCNc1c[c]cnc1 + NNC1CCC(C([O])=O)CC1 | 410 |
| C-N | [NH]CN + NNC1CCC(C(=O)Oc2c[c]cnc2)CC1 | 412 |
| C-H | NCNc1cncc(OC(=O)C2[CH]CC(NN)CC2)c1 + [H] | 414 |
| C-H | NCNc1cncc(OC(=O)C2C[CH]C(NN)CC2)c1 + [H] | 419 |
| N-H | [NH]CNc1cncc(OC(=O)C2CCC(NN)CC2)c1 + [H] | 423 |
| C-H | NCNc1[c]ncc(OC(=O)C2CCC(NN)CC2)c1 + [H] | 436 |
| C-H | NCNc1cn[c]c(OC(=O)C2CCC(NN)CC2)c1 + [H] | 457 |
| C-H | NCNc1[c]c(OC(=O)C2CCC(NN)CC2)cnc1 + [H] | 469 |